## Conformers of O=C(O)[C@H](N[C@H]1CO1)c1ccccc1, computed (gas phase, atoms numbered as in the SMILES, hydrogens last, from a machine-learned potential, ±0.004 eV)

conformer,shape,ΔE (eV)
1,O1-C2-O3-H15 0°; O1-C2-C4-N5 -6°; C2-C4-N5-C6 160°; C4-N5-C6-C7 -142°; C2-C4-C9-C10 -106°,0.000
2,O1-C2-O3-H15 176°; O1-C2-C4-N5 -161°; C2-C4-N5-C6 90°; C4-N5-C6-C7 -29°; C2-C4-C9-C10 50°; hydrogen bond O3-H···N5 1.95 Å,0.043
3,O1-C2-O3-H15 0°; O1-C2-C4-N5 38°; C2-C4-N5-C6 80°; C4-N5-C6-C7 -138°; C2-C4-C9-C10 -128°,0.074
4,O1-C2-O3-H15 2°; O1-C2-C4-N5 -137°; C2-C4-N5-C6 72°; C4-N5-C6-C7 -143°; C2-C4-C9-C10 132°,0.076
5,O1-C2-O3-H15 1°; O1-C2-C4-N5 32°; C2-C4-N5-C6 -172°; C4-N5-C6-C7 -145°; C2-C4-C9-C10 -131°,0.100